# Geometry and vibrations of C=CCC(=O)C(=O)OC, C6H8O3 (computed, isolated molecules, Å, at the energy minimum)

Vibrational wavenumbers, cm⁻¹: 29, 63, 72, 135, 159, 194, 209, 327, 354, 423, 458, 564, 577, 668, 823, 853, 917, 953, 958, 997, 1020, 1083, 1166, 1185, 1221, 1258, 1296, 1327, 1359, 1452, 1475, 1480, 1498, 1505, 1686, 1778, 1786, 3068, 3078, 3142, 3150, 3151, 3168, 3189, 3244
Zero-point energy: 83.6 kcal/mol
Entropy at 298.15 K (vibrations below 60 cm^-1 counted as 60): 413.8 J/(mol K)
Rotational constants (GHz): 2.476, 1.173, 0.929

17
C6H8O3
C -1.75 -1.75 0.73
C -0.97 -1.92 -0.34
C -0.85 -0.90 -1.45
C 0.47 -0.18 -1.28
O 1.46 -0.40 -1.92
C 0.47 0.90 -0.18
O -0.54 1.44 0.19
O 1.69 1.15 0.27
C 1.74 2.16 1.29
H -2.36 -0.86 0.84
H -1.79 -2.50 1.51
H -0.36 -2.80 -0.43
H -0.83 -1.38 -2.42
H -1.66 -0.18 -1.39
H 1.38 3.11 0.89
H 1.13 1.87 2.14
H 2.78 2.24 1.57